# Weakest bonds (calculated, isolated molecules, 298.15 K, machine-learned potential, ±0.02 eV)

molecule,weakest bond,bond dissociation enthalpy (eV)
O=C1CC(c2ccccc2)CCN1[N+](=O)[O-],N-N,1.939
O=[N+]([O-])OC1CCCC1C1CC1,N-O,1.786
C#CCC(=O)CN[N+](=O)[O-],N-N,2.178
N#Cc1ccc(CC(=O)OO)cc1,O-O,1.994
O=C1CC(O)CCN1[N+](=O)[O-],N-N,1.934